Conformers, calculated (gas phase, atoms numbered as in the SMILES, hydrogens last, machine-learned potential, ±0.1 kcal/mol)

**Cn1nnc(NC(=O)N(c2noc(O)n2)P(C)C)n1**

| conformer | shape | ΔE (kcal/mol) |
| --- | --- | --- |
| 1 | N4-C5-N6-C7 -167°; C5-N6-C7-O8 3°; N6-C7-N9-C10 22°; C7-N9-C10-N11 129°; O12-C13-O14-H24 179°; hydrogen bond N6-H···N15 1.99 Å | 0.00 |
| 2 | N4-C5-N6-C7 177°; C5-N6-C7-O8 4°; N6-C7-N9-C10 15°; C7-N9-C10-N11 -40°; O12-C13-O14-H24 0°; hydrogen bond N6-H···N11 1.91 Å | 1.27 |
| 3 | N4-C5-N6-C7 -27°; C5-N6-C7-O8 5°; N6-C7-N9-C10 26°; C7-N9-C10-N11 139°; O12-C13-O14-H24 179°; hydrogen bond N6-H···N15 1.90 Å | 1.99 |
| 4 | N4-C5-N6-C7 151°; C5-N6-C7-O8 167°; N6-C7-N9-C10 -47°; C7-N9-C10-N11 163°; O12-C13-O14-H24 -179° | 2.01 |
| 5 | N4-C5-N6-C7 -157°; C5-N6-C7-O8 -170°; N6-C7-N9-C10 54°; C7-N9-C10-N11 -171°; O12-C13-O14-H24 179° | 2.06 |

**FC(F)(F)c1ccc(/C=C/P)cc1**

| conformer | shape | ΔE (kcal/mol) |
| --- | --- | --- |
| 1 | F1-C2-C5-C6 -28°; C7-C8-C9-C10 168°; C9-C10-P11-H18 117° | 0.00 |
| 2 | F1-C2-C5-C6 155°; C7-C8-C9-C10 167°; C9-C10-P11-H18 116° | 0.01 |

**FC(F)(F)c1ccc(/C=C\P)cc1**

| conformer | shape | ΔE (kcal/mol) |
| --- | --- | --- |
| 1 | F1-C2-C5-C6 166°; C7-C8-C9-C10 35°; C9-C10-P11-H18 40° | 0.00 |
| 2 | F1-C2-C5-C6 151°; C7-C8-C9-C10 90°; C9-C10-P11-H18 -48° | 4.09 |